Conformers, computed (gas phase, atoms numbered as in the SMILES, hydrogens last, machine-learned potential, ±0.1 kcal/mol)

N#CO[C@@H](F)[C@H]1CC[C@@H](C#CN2CC[C@H]3NCCC[C@@H]32)O1:

conformer,shape,relative energy (kcal/mol)
1,C2-O3-C4-F5 112°; O3-C4-C6-C7 -44°; C14 on C15 equatorial; N12 on C20 equatorial,0.00
2,C2-O3-C4-F5 94°; O3-C4-C6-C7 51°; C14 on C15 equatorial; N12 on C20 equatorial,0.94
3,C2-O3-C4-F5 80°; O3-C4-C6-C7 -48°; C14 on C15 equatorial; N12 on C20 equatorial,1.26
4,C2-O3-C4-F5 77°; O3-C4-C6-C7 62°; C14 on C15 equatorial; N12 on C20 equatorial,2.08
5,C2-O3-C4-F5 77°; O3-C4-C6-C7 60°; C14 on C15 equatorial; N12 on C20 equatorial,2.22

S[C@@H]1CCN(Br)C1:

conformer,shape,relative energy (kcal/mol)
1,H8-S1-C2-C3 60°,0.00
2,H8-S1-C2-C3 -177°,0.05
3,H8-S1-C2-C3 -72°,0.25
4,H8-S1-C2-C3 61°,0.27
5,H8-S1-C2-C3 -71°,0.35

C=C[C@@H](S/C=C/c1cccs1)C(=O)OC:

conformer,shape,relative energy (kcal/mol)
1,C1-C2-C3-S4 111°; C2-C3-S4-C5 57°; C3-S4-C5-C6 -140°; C5-C6-C7-C8 -175°; C2-C3-C12-O13 -40°,0.00
2,C1-C2-C3-S4 105°; C2-C3-S4-C5 171°; C3-S4-C5-C6 -129°; C5-C6-C7-C8 -177°; C2-C3-C12-O13 -36°,0.44
3,C1-C2-C3-S4 -118°; C2-C3-S4-C5 60°; C3-S4-C5-C6 -176°; C5-C6-C7-C8 179°; C2-C3-C12-O13 -46°,0.71
4,C1-C2-C3-S4 116°; C2-C3-S4-C5 76°; C3-S4-C5-C6 126°; C5-C6-C7-C8 174°; C2-C3-C12-O13 150°,1.54
5,C1-C2-C3-S4 119°; C2-C3-S4-C5 -70°; C3-S4-C5-C6 180°; C5-C6-C7-C8 178°; C2-C3-C12-O13 116°,1.84